Relaxed molecules, calculated positions (Å). Atoms in the order of the SMILES, hydrogens last

atom x y z
C1 1.415 2.152 -0.139
C2 0.956 1.152 -1.193
C3 1.290 1.652 -2.594
C4 1.587 -0.206 -0.959
C5 1.200 -1.382 -1.883
C6 1.243 -2.315 -0.654
C7 1.175 -1.079 0.280
C8 -0.172 -0.789 0.880
C9 -0.260 -0.173 2.129
C10 -1.482 0.138 2.709
C11 -2.674 -0.160 2.051
N12 -3.910 0.090 2.655
C13 -2.602 -0.785 0.805
C14 -1.374 -1.094 0.235
H15 1.151 1.822 0.864
H16 2.499 2.277 -0.184
H17 0.959 3.130 -0.303
H18 -0.130 1.038 -1.115
H19 2.370 1.782 -2.705
H20 0.817 2.615 -2.789
H21 0.956 0.950 -3.358
H22 2.675 -0.093 -0.950
H23 1.867 -1.610 -2.713
H24 0.189 -1.260 -2.272
H25 0.445 -3.048 -0.549
H26 2.202 -2.823 -0.568
H27 1.912 -1.075 1.083
H28 0.651 0.063 2.665
H29 -1.514 0.605 3.686
H30 -3.891 0.842 3.324
H31 -4.667 0.210 2.004
H32 -3.517 -1.042 0.284
H33 -1.363 -1.587 -0.727

Bonds of each atom but hydrogen, with their lengths:
C1: C2 1.524, H15 1.088, H16 1.092, H17 1.091
C2: C1 1.524, C3 1.525, C4 1.516, H18 1.095
C3: C2 1.525, H19 1.093, H20 1.090, H21 1.090
C4: C2 1.516, C5 1.545, C7 1.571, H22 1.094
C5: C4 1.545, C6 1.544, H23 1.089, H24 1.090
C6: C5 1.544, C7 1.551, H25 1.089, H26 1.089
C7: C4 1.571, C6 1.551, C8 1.503, H27 1.090
C8: C7 1.503, C9 1.395, C14 1.398
C9: C8 1.395, C10 1.388, H28 1.083
C10: C9 1.388, C11 1.394, H29 1.083
C11: C10 1.394, N12 1.398, C13 1.396
N12: C11 1.398, H30 1.007, H31 1.006
C13: C11 1.396, C14 1.389, H32 1.084
C14: C8 1.398, C13 1.389, H33 1.081

Aromatic bonds: C8:C9, C8:C14, C9:C10, C10:C11, C11:C13, C13:C14

SMILES: CC(C)[C@@H]1CC[C@@H]1c1ccc(N)cc1


atom x y z
C1 -2.636 1.996 -0.100
C2 -2.331 1.358 -1.452
C3 -1.703 -0.001 -1.305
N4 -2.398 -0.971 -1.774
O5 -1.773 -2.221 -1.613
C6 -0.391 -0.111 -0.627
C7 -0.157 -1.047 0.375
C8 1.062 -1.101 1.046
C9 2.078 -0.214 0.699
O10 3.306 -0.188 1.277
C11 3.555 -1.142 2.291
C12 1.859 0.730 -0.305
C13 0.636 0.785 -0.948
H14 -3.083 2.980 -0.232
H15 -3.334 1.378 0.463
H16 -1.730 2.109 0.493
H17 -3.240 1.242 -2.038
H18 -1.657 2.005 -2.018
H19 -2.384 -2.800 -2.075
H20 -0.936 -1.746 0.641
H21 1.201 -1.834 1.824
H22 2.879 -1.005 3.137
H23 3.456 -2.159 1.909
H24 4.577 -0.976 2.615
H25 2.659 1.410 -0.560
H26 0.483 1.527 -1.719

Bonds of each atom but hydrogen, with their lengths:
C1: C2 1.526, H14 1.089, H15 1.089, H16 1.089
C2: C1 1.526, C3 1.504, H17 1.088, H18 1.092
C3: C2 1.504, N4 1.282, C6 1.481
N4: C3 1.282, O5 1.407
O5: N4 1.407, H19 0.960
C6: C3 1.481, C7 1.391, C13 1.400
C7: C6 1.391, C8 1.393, H20 1.080
C8: C7 1.393, C9 1.393, H21 1.078
C9: C8 1.393, O10 1.357, C12 1.395
O10: C9 1.357, C11 1.414
C11: O10 1.414, H22 1.092, H23 1.091, H24 1.085
C12: C9 1.395, C13 1.383, H25 1.080
C13: C6 1.400, C12 1.383, H26 1.081

Double bond: C3=N4
Aromatic bonds: C6:C7, C6:C13, C7:C8, C8:C9, C9:C12, C12:C13

C3=N4 Z: C6 and O5 on the same side

SMILES: CC/C(=N/O)c1ccc(OC)cc1